## Proton affinities (computed, isolated molecules, 298.15 K, ±0.5 kcal/mol)

### CC(C)CSCC(C)(C)C

| ion formed | atom | proton affinity (kcal/mol) |
| --- | --- | --- |
| CC(C)C[SH+]CC(C)(C)C | S | 209.0 |

### CC(=O)NCCN=O

| ion formed | atom | proton affinity (kcal/mol) |
| --- | --- | --- |
| CC(=[OH+])NCCN=O | O | 211.0 |

### O=CC1CC(C2CC2)CCC1C1CC1

| ion formed | atom | proton affinity (kcal/mol) |
| --- | --- | --- |
| [OH+]=CC1CC(C2CC2)CCC1C1CC1 | O | 198.9 |

### COCC(=O)Cc1ccccc1

| ion formed | atom | proton affinity (kcal/mol) |
| --- | --- | --- |
| COCC(=[OH+])Cc1ccccc1 | O | 206.9 |
| C[OH+]CC(=O)Cc1ccccc1 | O | 202.4 |

### CN(C)C(C)(C)CC(C)(C)C

| ion formed | atom | proton affinity (kcal/mol) |
| --- | --- | --- |
| C[NH+](C)C(C)(C)CC(C)(C)C | N | 237.0 |

### CC(C)C(N)C(=O)OCc1ccccc1

| ion formed | atom | proton affinity (kcal/mol) |
| --- | --- | --- |
| CC(C)C(N)C(=[OH+])OCc1ccccc1 | O | 217.1 |

### CC(CC1CC1)OC(=O)CC(F)(F)F

| ion formed | atom | proton affinity (kcal/mol) |
| --- | --- | --- |
| CC(CC1CC1)OC(=[OH+])CC(F)(F)F | O | 198.2 |
| CC(CC1CC1)[OH+]C(=O)CC(F)(F)F | O | 184.0 |

### CC(C)(C)c1cc(S)no1

| ion formed | atom | proton affinity (kcal/mol) |
| --- | --- | --- |
| CC(C)(C)c1cc(S)[nH+]o1 | N | 211.8 |
| CC(C)(C)c1cc([SH2+])no1 | S | 180.4 |

### CC(C)c1ccc(O)nn1

| ion formed | atom | proton affinity (kcal/mol) |
| --- | --- | --- |
| CC(C)c1ccc(O)n[nH+]1 | N | 225.9 |
| CC(C)c1ccc(O)[nH+]n1 | N | 221.1 |
| CC(C)c1ccc([OH2+])nn1 | O | 171.7 |

### CC(C)(C)C1CC(C(N)=O)C(=O)O1

| ion formed | atom | proton affinity (kcal/mol) |
| --- | --- | --- |
| CC(C)(C)C1CC(C(N)=[OH+])C(=O)O1 | O | 212.3 |
| CC(C)(C)C1CC(C(N)=O)C(=[OH+])O1 | O | 210.7 |

### C=CCNS(=O)(=O)CC

| ion formed | atom | proton affinity (kcal/mol) |
| --- | --- | --- |
| C=CCNS(=O)(=[OH+])CC | O | 197.0 |